**Conformers of C#C/C=N/CC(F)(F)F (calculated, isolated molecules, atoms numbered as in the SMILES, hydrogens last, machine-learned potential, ±0.4 kJ/mol)**

| conformer | shape | ΔE (kJ/mol) |
| --- | --- | --- |
| 1 | C3-N4-C5-C6 123°; N4-C5-C6-F7 -61° | 0.0 |
| 2 | C3-N4-C5-C6 -179°; N4-C5-C6-F7 180° | 5.7 |